## Isomers, calculated (gas phase, 298.15 K, ±0.2 kcal/mol)

### C17H24N4S

| isomer | enthalpy above the lowest of these (kcal/mol) |
| --- | --- |
| C(=N\c1ccc2c(n1)NCS2)/[C@@]12CCC[C@H]1CCCNCC2 | 0.0 |
| C(=N/c1ccc2c(n1)NCS2)/[C@@]12CCC[C@@H]1CCCNCC2 | 6.5 |
| C(=N\c1ccc2c(n1)NCS2)/[C@@]12CCC[C@@H]1CCCNCC2 | 2.3 |
| C(=N/c1ccc2c(n1)NCS2)/[C@@]12CCC[C@H]1CCCNCC2 | 7.0 |

### C10H14O3

| isomer | enthalpy above the lowest of these (kcal/mol) |
| --- | --- |
| CC(=O)OC/C=C\C(=O)CC1CC1 | 0.8 |
| CC(=O)OC/C=C/C(=O)CC1CC1 | 0.0 |

### C6H9BrO

| isomer | enthalpy above the lowest of these (kcal/mol) |
| --- | --- |
| O=C[C@@H]1CC[C@@H](Br)C1 | 0.0 |
| O=C[C@@H]1CC[C@H](Br)C1 | 0.8 |

### C7H11F

| isomer | enthalpy above the lowest of these (kcal/mol) |
| --- | --- |
| C=C[C@@H]1CC[C@@H](F)C1 | 0.0 |
| C=C[C@@H]1CC[C@H](F)C1 | 0.2 |

### C10H19BClN3O6S

| isomer | enthalpy above the lowest of these (kcal/mol) |
| --- | --- |
| CCS[C@@]1(B(O)O)CC[C@@](NO)([C@@H](O)N/C=C/Cl)[C@@H]1[N+](=O)[O-] | 6.2 |
| CCS[C@@]1(B(O)O)CC[C@@](NO)([C@@H](O)N/C=C\Cl)[C@H]1[N+](=O)[O-] | 0.7 |
| CCS[C@@]1(B(O)O)CC[C@@](NO)([C@H](O)N/C=C/Cl)[C@H]1[N+](=O)[O-] | 10.7 |
| CCS[C@@]1(B(O)O)CC[C@@](NO)([C@H](O)N/C=C\Cl)[C@@H]1[N+](=O)[O-] | 0.0 |

### C9H16O3

| isomer | enthalpy above the lowest of these (kcal/mol) |
| --- | --- |
| OC[C@@H]1CCCO[C@H]2OCC[C@@H]12 | 0.0 |
| OC[C@@H]1CCCO[C@@H]2OCC[C@H]12 | 1.6 |
| OC[C@@H]1CCCO[C@H]2OCC[C@H]12 | 3.5 |
| OC[C@@H]1CCCO[C@@H]2OCC[C@@H]12 | 2.8 |